## Binding of pairs of molecules, calculated (isolated molecules, best geometry found, against the relaxed molecules far apart, machine-learned potential, ±0.1 kcal/mol)

pair: interaction energy (kcal/mol)
- CSC(=O)CO with C#N: -5.5

15
CSC(=O)CO and C#N, interaction energy -5.5 kcal/mol
C 0.934 -0.679 3.241
S 0.691 0.708 2.121
C 0.017 -0.168 0.763
O -0.156 -1.367 0.744
C -0.365 0.684 -0.434
O -0.830 -0.139 -1.472
H 1.384 -0.267 4.141
H 1.598 -1.408 2.788
H -0.020 -1.140 3.475
H 0.506 1.255 -0.760
H -1.139 1.390 -0.124
H -0.843 -1.037 -1.111
C -0.598 0.711 -4.433
N -0.459 1.106 -5.508
H -0.720 0.349 -3.429